Computed positions (Å), relaxed molecules. Atoms in the order of the SMILES, hydrogens last

C#CCC(=O)CC(=O)CC(=O)O

atom x y z
C1 1.534 -2.662 -2.616
C2 0.700 -2.253 -1.849
C3 -0.274 -1.738 -0.891
C4 0.392 -0.916 0.199
O5 0.252 -1.185 1.369
C6 1.226 0.271 -0.240
C7 0.614 1.627 0.077
O8 0.796 2.566 -0.659
C9 -0.186 1.790 1.354
C10 -1.584 1.272 1.153
O11 -1.979 0.725 0.154
O12 -2.355 1.487 2.227
H13 2.259 -3.032 -3.299
H14 -0.823 -2.547 -0.416
H15 -0.987 -1.084 -1.397
H16 1.454 0.248 -1.302
H17 2.163 0.223 0.321
H18 0.256 1.239 2.183
H19 -0.234 2.847 1.608
H20 -3.224 1.118 2.023

C/C=C/C=C\C=C/[N+](=O)[O-]

atom x y z
C1 0.131 3.682 0.942
C2 -0.477 2.340 1.175
C3 -0.154 1.228 0.497
C4 -0.780 -0.048 0.770
C5 -0.535 -1.237 0.172
C6 0.445 -1.406 -0.875
C7 0.811 -2.505 -1.553
N8 0.268 -3.833 -1.371
O9 0.756 -4.705 -2.082
O10 -0.620 -4.024 -0.549
H11 0.857 3.651 0.132
H12 -0.635 4.417 0.691
H13 0.633 4.041 1.841
H14 -1.233 2.269 1.951
H15 0.600 1.296 -0.278
H16 -1.534 -0.035 1.549
H17 -1.088 -2.105 0.488
H18 0.990 -0.522 -1.180
H19 1.568 -2.503 -2.318

C[C@H](CCF)C(=O)OO

atom x y z
C1 1.057 -0.972 -1.382
C2 0.435 0.052 -0.429
C3 0.864 -0.198 1.012
C4 0.380 0.861 1.971
F5 0.906 2.096 1.604
C6 -1.061 -0.046 -0.546
O7 -1.785 -0.814 0.043
O8 -1.533 0.826 -1.453
O9 -2.953 0.666 -1.619
H10 2.142 -0.899 -1.341
H11 0.767 -1.982 -1.093
H12 0.740 -0.799 -2.408
H13 0.729 1.056 -0.734
H14 0.480 -1.165 1.340
H15 1.953 -0.241 1.050
H16 -0.706 0.952 1.960
H17 0.710 0.653 2.988
H18 -3.121 -0.046 -0.966

FC(F)(F)c1ccc(C2=CCC[C@H]2[C@@H]2CO2)cc1

atom x y z
F1 -0.483 2.051 4.980
C2 -1.317 2.335 3.974
F3 -1.139 3.634 3.682
F4 -2.564 2.215 4.443
C5 -1.077 1.462 2.781
C6 -2.133 1.132 1.937
C7 -1.895 0.370 0.805
C8 -0.605 -0.079 0.497
C9 -0.368 -0.910 -0.692
C10 -1.252 -1.750 -1.249
C11 -0.677 -2.495 -2.418
C12 0.588 -1.687 -2.735
C13 0.966 -0.983 -1.418
C14 1.632 0.340 -1.680
C15 3.044 0.399 -2.054
O16 2.620 0.783 -0.744
C17 0.445 0.274 1.348
C18 0.211 1.036 2.486
H19 -3.133 1.475 2.162
H20 -2.713 0.132 0.139
H21 -2.247 -1.932 -0.866
H22 -1.362 -2.557 -3.264
H23 -0.435 -3.522 -2.129
H24 1.403 -2.288 -3.133
H25 0.344 -0.922 -3.476
H26 1.671 -1.592 -0.841
H27 0.979 1.133 -2.033
H28 3.613 -0.521 -2.095
H29 3.406 1.211 -2.672
H30 1.453 -0.041 1.122
H31 1.029 1.295 3.141

C=C(/C=C/NC(C)=O)C(N)=O

atom x y z
C1 0.407 -1.305 -2.885
C2 0.440 -0.617 -1.729
C3 -0.552 -0.840 -0.690
C4 -0.639 -0.154 0.462
N5 -1.595 -0.418 1.424
C6 -1.795 0.264 2.604
C7 -0.861 1.407 2.900
O8 -2.692 -0.070 3.353
C9 1.503 0.424 -1.519
N10 2.720 0.119 -2.044
O11 1.295 1.478 -0.943
H12 1.114 -1.117 -3.678
H13 -0.365 -2.040 -3.065
H14 -1.269 -1.630 -0.888
H15 0.035 0.659 0.673
H16 -2.254 -1.165 1.269
H17 -0.925 2.172 2.129
H18 -1.148 1.827 3.857
H19 0.171 1.065 2.946
H20 3.469 0.762 -1.863
H21 2.939 -0.819 -2.315

CO[C@](O)(Cl)C[C@@H]1CO1

atom x y z
C1 -1.739 -2.169 1.262
O2 -0.972 -1.674 0.164
C3 -0.594 -0.373 0.254
O4 -0.042 -0.105 1.476
Cl5 -2.112 0.709 0.049
C6 0.331 -0.067 -0.911
C7 0.707 1.385 -0.994
C8 2.106 1.804 -1.008
O9 1.331 1.926 0.191
H10 -1.177 -2.094 2.190
H11 -2.671 -1.614 1.346
H12 -1.942 -3.208 1.029
H13 0.496 0.696 1.392
H14 1.216 -0.685 -0.762
H15 -0.162 -0.378 -1.830
H16 -0.035 2.050 -1.415
H17 2.879 1.047 -0.972
H18 2.378 2.749 -1.458

O=C(OCF)OCB(O)O

atom x y z
O1 -0.017 -0.112 1.242
C2 -0.727 -0.411 0.312
O3 -1.581 -1.449 0.302
C4 -1.657 -2.165 1.504
F5 -2.493 -1.518 2.363
O6 -0.799 0.187 -0.853
C7 -0.035 1.420 -0.997
B8 1.543 1.217 -1.102
O9 2.161 1.830 -2.144
O10 2.268 0.511 -0.203
H11 -2.093 -3.124 1.250
H12 -0.680 -2.244 1.971
H13 -0.289 2.075 -0.161
H14 -0.432 1.858 -1.907
H15 3.113 1.714 -2.110
H16 1.717 0.211 0.530

O=C(/C=C/C1CCC1)OCc1ccc(Cl)cc1

atom x y z
O1 -0.876 -0.005 -1.591
C2 -1.178 -0.061 -0.424
C3 -0.908 0.977 0.589
C4 -0.232 2.081 0.260
C5 0.120 3.173 1.195
C6 -0.194 4.635 0.778
C7 1.144 5.061 1.419
C8 1.610 3.597 1.288
O9 -1.822 -1.110 0.130
C10 -2.074 -2.217 -0.760
C11 -0.873 -3.110 -0.867
C12 -0.625 -4.063 0.120
C13 0.495 -4.882 0.055
C14 1.369 -4.740 -1.014
Cl15 2.771 -5.755 -1.104
C16 1.142 -3.801 -2.011
C17 0.018 -2.988 -1.931
H18 -1.265 0.795 1.594
H19 0.097 2.182 -0.770
H20 -0.276 2.973 2.191
H21 -1.116 5.075 1.151
H22 -0.162 4.735 -0.307
H23 1.009 5.341 2.462
H24 1.727 5.828 0.917
H25 2.204 3.161 2.088
H26 2.112 3.426 0.336
H27 -2.908 -2.742 -0.302
H28 -2.366 -1.831 -1.733
H29 -1.311 -4.166 0.950
H30 0.690 -5.621 0.818
H31 1.838 -3.709 -2.832
H32 -0.162 -2.240 -2.690